Calculated acidities (isolated molecules, 298.15 K, ±0.02 eV)

O=C(O)CC#CCCO:

ion formed	atom	deprotonation enthalpy (eV)
O=C([O-])CC#CCCO	O	14.392
O=C(O)[CH-]C#CCCO	C	15.041

C1Cc2n[nH]nc2C1:

ion formed	atom	deprotonation enthalpy (eV)
C1Cc2n[n-]nc2C1	N	15.092

c1ncc2nc[nH]c2n1:

ion formed	atom	deprotonation enthalpy (eV)
c1ncc2nc[n-]c2n1	N	14.398

NCc1cccc(CO)n1:

ion formed	atom	deprotonation enthalpy (eV)
NCc1cccc(C[O-])n1	O	15.955
[NH-]Cc1cccc(CO)n1	N	16.723

C=CCCc1cccc(CC(C)=O)c1:

ion formed	atom	deprotonation enthalpy (eV)
C=CCCc1cccc([CH-]C(C)=O)c1	C	15.347
C=CCCc1cccc(CC([CH2-])=O)c1	C	15.698